Relaxed molecules: computed positions (bohr); atoms in the order of the SMILES, hydrogens last

**C=C/C=C/CN**

Double bonds: C1=C2, C3=C4

Angles: C1–C2–C3 124°, C2–C3–C4 124°, C3–C4–C5 124°, C4–C5–N6 110°

C3=C4 E: C2 and C5 on opposite sides

15
C=C/C=C/CN
C -5.681 1.000 -1.219
C -3.213 1.542 -1.286
C -1.249 -0.185 -0.453
C 1.224 0.350 -0.536
C 3.252 -1.414 0.324
N 4.815 -0.173 2.240
H -6.345 -0.804 -0.522
H -7.083 2.337 -1.854
H -2.594 3.362 -1.996
H -1.859 -2.008 0.269
H 1.846 2.177 -1.226
H 2.386 -3.184 0.956
H 4.482 -1.867 -1.267
H 6.254 -1.311 2.771
H 3.770 0.178 3.802

**C[C@H]1C[C@H]1/C=C\C(=O)O**

Double bonds: C5=C6, C7=O8

Angles: C1–C2–C3 121°, C1–C2–C4 122°, C3–C2–C4 61°, C2–C3–C4 61°, C2–C4–C3 59°, C2–C4–C5 120°, C3–C4–C5 118°, C4–C5–C6 128°, C5–C6–C7 125°, C6–C7–O8 128°, C6–C7–O9 111°, O8–C7–O9 122°

C5=C6 Z: C4 and C7 on the same side

19
C[C@H]1C[C@H]1/C=C\C(=O)O
C 4.682 -0.403 1.175
C 2.203 -0.565 2.560
C 0.822 1.769 3.323
C -0.300 0.070 1.298
C -0.338 0.980 -1.310
C -2.064 0.490 -3.104
C -4.304 -1.120 -2.760
O -4.971 -2.204 -0.867
O -5.642 -1.275 -4.937
H 4.940 -2.006 -0.090
H 4.823 1.319 0.060
H 6.243 -0.391 2.519
H 2.057 -2.141 3.852
H 1.598 3.552 2.695
H -0.142 1.830 5.118
H -1.888 -1.074 1.851
H 1.206 2.210 -1.861
H -1.850 1.306 -4.962
H -7.072 -2.342 -4.565

**CC/C=C/C=N\c1ccc(OC)cc1**

Double bonds: C3=C4, C5=N6
Aromatic bonds: C7:C8, C7:C14, C8:C9, C9:C10, C10:C13, C13:C14

Angles: C1–C2–C3 115°, C2–C3–C4 126°, C3–C4–C5 121°, C4–C5–N6 128°, C5–N6–C7 120°, N6–C7–C8 119°, N6–C7–C14 122°, C8–C7–C14 119°, C7–C8–C9 121°, C8–C9–C10 120°, C9–C10–O11 125°, C9–C10–C13 120°, O11–C10–C13 116°, C10–O11–C12 117°, C10–C13–C14 120°, C7–C14–C13 121°

C3=C4 E: C2 and C5 on opposite sides
C5=N6 Z: C4 and C7 on the same side

29
CC/C=C/C=N\c1ccc(OC)cc1
C 2.091 1.189 6.624
C -0.024 3.002 7.318
C -1.874 3.533 5.248
C -1.835 2.532 2.922
C -3.791 3.177 1.087
N -4.019 2.412 -1.195
C -2.122 0.872 -2.269
C -2.780 -1.474 -3.248
C -0.983 -3.019 -4.395
C 1.498 -2.181 -4.632
O 3.392 -3.522 -5.744
C 2.757 -5.933 -6.700
C 2.161 0.198 -3.711
C 0.374 1.704 -2.538
H 1.349 -0.653 6.081
H 3.354 0.914 8.224
H 3.206 1.911 5.052
H 0.769 4.802 7.950
H -1.071 2.273 8.945
H -3.379 4.858 5.699
H -0.386 1.201 2.370
H -5.278 4.422 1.777
H -4.719 -2.098 -3.098
H -1.555 -4.842 -5.111
H 4.487 -6.704 -7.487
H 2.074 -7.175 -5.200
H 1.327 -5.799 -8.180
H 4.089 0.835 -3.941
H 0.892 3.556 -1.847

**FC(F)(F)/N=C\C=C\c1ccco1**

Double bonds: N5=C6, C7=C8
Aromatic bonds: C9:C10, C9:O13, C10:C11, C11:C12, C12:O13

Angles: F1–C2–F3 107°, F1–C2–F4 107°, F1–C2–N5 113°, F3–C2–F4 107°, F3–C2–N5 110°, F4–C2–N5 113°, C2–N5–C6 118°, N5–C6–C7 130°, C6–C7–C8 119°, C7–C8–C9 125°, C8–C9–C10 132°, C8–C9–O13 119°, C10–C9–O13 110°, C9–C10–C11 107°, C10–C11–C12 106°, C11–C12–O13 111°, C9–O13–C12 107°

N5=C6 Z: C2 and C7 on the same side
C7=C8 E: C6 and C9 on opposite sides

19
FC(F)(F)/N=C\C=C\c1ccco1
F 5.693 2.154 -2.864
C 4.842 4.467 -2.264
F 6.584 6.109 -3.010
F 2.773 4.888 -3.671
N 4.393 4.757 0.354
C 2.749 3.322 1.404
C 1.187 1.347 0.321
C -0.438 0.094 1.829
C -2.088 -1.896 1.029
C -3.814 -3.319 2.320
C -4.891 -5.021 0.534
C -3.741 -4.510 -1.703
O -2.033 -2.620 -1.443
H 2.487 3.638 3.420
H 1.324 0.890 -1.662
H -0.555 0.580 3.816
H -4.246 -3.153 4.300
H -6.317 -6.429 0.860
H -3.918 -5.295 -3.566

**FCC[C@H](F)Cl**

Angles: F1–C2–C3 109°, C2–C3–C4 112°, C3–C4–F5 110°, C3–C4–Cl6 111°, F5–C4–Cl6 108°

C4 [C@H]: H11, F5, Cl6 anticlockwise seen from C3

11
FCC[C@H](F)Cl
F 0.238 -2.704 2.729
C -0.795 -0.319 2.354
C -1.062 0.155 -0.448
C 1.471 0.196 -1.748
F 2.889 2.148 -0.816
Cl 1.099 0.637 -5.049
H 0.461 1.047 3.240
H -2.629 -0.277 3.283
H -1.983 1.971 -0.758
H -2.226 -1.314 -1.297
H 2.537 -1.538 -1.489

**FC/C=C/CCl**

Double bond: C3=C4

Angles: F1–C2–C3 110°, C2–C3–C4 123°, C3–C4–C5 123°, C4–C5–Cl6 110°

C3=C4 E: C2 and C5 on opposite sides

12
FC/C=C/CCl
F -0.505 -1.314 5.286
C 1.220 -1.021 3.324
C 0.037 0.427 1.224
C -0.157 -0.467 -1.121
C -1.306 0.990 -3.229
Cl 0.990 1.563 -5.659
H 2.845 -0.021 4.101
H 1.804 -2.895 2.704
H -0.659 2.301 1.677
H 0.547 -2.337 -1.572
H -2.831 -0.045 -4.133
H -1.988 2.819 -2.603